Computed reaction thermochemistry (isolated molecules, 298.15 K, machine-learned potential, ±0.03 eV)

{"reaction": "CCC([SiH3])Cl + methane (C) = ethane (CC) + CC([SiH3])Cl", "type": "exchange of groups with methane", "delta_h_ev": 0.133, "gibbs_energy_of_reaction_ev": 0.097, "log10_k": -1.6}
{"reaction": "CCC([SiH3])Cl + chlorine (ClCl) = CCC([SiH3])(Cl)Cl + hydrogen chloride (Cl)", "type": "chlorination of a saturated carbon", "delta_h_ev": -1.203, "gibbs_energy_of_reaction_ev": -1.167, "log10_k": 19.7}
{"reaction": "CCC([SiH3])Cl + chlorine (ClCl) = [SiH3]C(Cl)CCCl + hydrogen chloride (Cl)", "type": "chlorination of a saturated carbon", "delta_h_ev": -1.254, "gibbs_energy_of_reaction_ev": -1.228, "log10_k": 20.8}
{"reaction": "CCC([SiH3])Cl + water (O) = CCC(O)[SiH3] + hydrogen chloride (Cl)", "type": "exchange of chlorine for hydroxyl", "delta_h_ev": 0.378, "gibbs_energy_of_reaction_ev": 0.390, "log10_k": -6.6}
{"reaction": "CC(C)CC(=O)OP(=O)(O)O + methane (C) = ethane (CC) + CCCC(=O)OP(=O)(O)O", "type": "exchange of groups with methane", "delta_h_ev": 0.195, "gibbs_energy_of_reaction_ev": 0.131, "log10_k": -2.2}
{"reaction": "CC(C)CC(=O)OP(=O)(O)O + chlorine (ClCl) = CC(C)(Cl)CC(=O)OP(=O)(O)O + hydrogen chloride (Cl)", "type": "chlorination of a saturated carbon", "delta_h_ev": -1.347, "gibbs_energy_of_reaction_ev": -1.296, "log10_k": 21.9}
{"reaction": "CC(C)CC(=O)OP(=O)(O)O + methane (C) = acetyl phosphate (CC(=O)OP(=O)(O)O) + isobutane (CC(C)C)", "type": "exchange of groups with methane", "delta_h_ev": 0.128, "gibbs_energy_of_reaction_ev": 0.040, "log10_k": -0.7}
{"reaction": "CC(C)CC(=O)OP(=O)(O)O + chlorine (ClCl) = CC(C)C(Cl)C(=O)OP(=O)(O)O + hydrogen chloride (Cl)", "type": "chlorination of a saturated carbon", "delta_h_ev": -1.096, "gibbs_energy_of_reaction_ev": -1.055, "log10_k": 17.8}
{"reaction": "O=C(CC(O)CCl)CC(F)(F)F + hydrogen ([H][H]) = OC(CCl)CC(O)CC(F)(F)F", "type": "hydrogenation of the C=O bond", "delta_h_ev": -0.741, "gibbs_energy_of_reaction_ev": -0.334, "log10_k": 5.6}
{"reaction": "O=C(CC(O)CCl)CC(F)(F)F = C=C(O)CC(=O)CC(F)(F)F + hydrogen chloride (Cl)", "type": "loss of hydrogen chloride", "delta_h_ev": 0.504, "gibbs_energy_of_reaction_ev": 0.040, "log10_k": -0.7}
{"reaction": "O=C(CC(O)CCl)CC(F)(F)F + methane (C) = CC(=O)CC(O)CCl + CC(F)(F)F", "type": "exchange of groups with methane", "delta_h_ev": -0.151, "gibbs_energy_of_reaction_ev": -0.251, "log10_k": 4.2}
{"reaction": "O=C(CC(O)CCl)CC(F)(F)F + chlorine (ClCl) = O=C(CC(O)C(Cl)Cl)CC(F)(F)F + hydrogen chloride (Cl)", "type": "chlorination of a saturated carbon", "delta_h_ev": -1.131, "gibbs_energy_of_reaction_ev": -1.088, "log10_k": 18.4}